Conformers of CC#CCSSCCC#N, computed (gas phase, atoms numbered as in the SMILES, hydrogens last, ±0.1 kcal/mol):

conformer	shape	ΔE (kcal/mol)
1	C3-C4-S5-S6 75°; C4-S5-S6-C7 -77°; S5-S6-C7-C8 -52°; S6-C7-C8-C9 171°	0.00
2	C3-C4-S5-S6 -69°; C4-S5-S6-C7 109°; S5-S6-C7-C8 -69°; S6-C7-C8-C9 -67°	1.01
3	C3-C4-S5-S6 68°; C4-S5-S6-C7 -88°; S5-S6-C7-C8 -61°; S6-C7-C8-C9 -65°	1.52
4	C3-C4-S5-S6 179°; C4-S5-S6-C7 -87°; S5-S6-C7-C8 -68°; S6-C7-C8-C9 179°	1.77
5	C3-C4-S5-S6 63°; C4-S5-S6-C7 86°; S5-S6-C7-C8 67°; S6-C7-C8-C9 -179°	2.08